One bond to hydrogen stretched or pressed: calculated positions (Å) and forces (eV/Å, ±0.009); atoms in the order of the SMILES, hydrogens last

molecule        bond    relaxed length (Å)  length (Å)  force on H, away from its neighbour (eV/Å)  energy above the relaxed shape (eV)
C=CCCC(C=O)C=O  C8–H19  1.103               0.971       6.024                                       0.349

## C=CCCC(C=O)C=O

atom x y z Fx Fy Fz
C1 -1.487 1.877 -1.244 -0.028 -0.008 -0.009
C2 -1.733 1.009 -0.263 0.002 0.017 -0.036
C3 -0.858 0.812 0.935 0.026 -0.008 0.032
C4 -0.230 -0.585 0.967 -0.013 0.044 -0.052
C5 0.747 -0.799 -0.173 -0.084 0.013 0.100
C6 2.002 0.039 -0.037 -0.033 -0.017 0.047
O7 2.776 0.231 -0.941 0.026 0.003 -0.034
C8 1.190 -2.245 -0.318 -3.818 1.218 3.957
O9 0.770 -3.145 0.362 -0.182 -0.249 0.261
H10 -0.618 2.523 -1.216 -0.006 -0.002 0.002
H11 -2.148 1.970 -2.094 0.021 -0.002 0.022
H12 -2.610 0.374 -0.326 -0.002 -0.001 -0.001
H13 -0.080 1.580 0.945 -0.010 -0.010 0.000
H14 -1.448 0.949 1.843 -0.002 0.004 0.002
H15 0.287 -0.740 1.916 0.010 -0.003 0.022
H16 -1.007 -1.348 0.919 0.003 -0.006 0.001
H17 0.308 -0.527 -1.139 -0.003 0.013 0.003
H18 2.198 0.444 0.974 -0.001 0.000 -0.012
H19 1.850 -2.398 -1.013 4.095 -1.006 -4.303